**Computed conformers (isolated molecules, atoms numbered as in the SMILES, hydrogens last, from a machine-learned potential, ±0.004 eV)**

CP(C)[C@@H]1S[C@@H]2SCC[C@@H]2C[C@@H]1CCO:

conformer: shape, ΔE (eV)
1: C1-P2-C4-S5 30°; C11-C12-C13-C14 58°; C12-C13-C14-O15 -80°; C13-C14-O15-H36 -175°; P2 on C4 equatorial; S7 on C6 equatorial; C9 on C10 axial; C13 on C12 axial, 0.000
2: C1-P2-C4-S5 32°; C11-C12-C13-C14 48°; C12-C13-C14-O15 170°; C13-C14-O15-H36 60°; P2 on C4 equatorial; S7 on C6 equatorial; C9 on C10 axial; C13 on C12 axial, 0.008
3: C1-P2-C4-S5 -76°; C11-C12-C13-C14 61°; C12-C13-C14-O15 -77°; C13-C14-O15-H36 -173°; P2 on C4 equatorial; S7 on C6 equatorial; C9 on C10 axial; C13 on C12 axial, 0.017
4: C1-P2-C4-S5 -69°; C11-C12-C13-C14 136°; C12-C13-C14-O15 -177°; C13-C14-O15-H36 58°; P2 on C4 equatorial; S7 on C6 equatorial; C9 on C10 axial; C13 on C12 axial, 0.060
5: C1-P2-C4-S5 -48°; C11-C12-C13-C14 173°; C12-C13-C14-O15 -55°; C13-C14-O15-H36 -68°, 0.066

CP(C)[C@@H]1S[C@@H]2SCC[C@@H]2C[C@H]1CCO:

1: C1-P2-C4-S5 -47°; C11-C12-C13-C14 -57°; C12-C13-C14-O15 -167°; C13-C14-O15-H36 -175°; P2 on C4 equatorial; S7 on C6 equatorial; C9 on C10 axial; C13 on C12 equatorial, 0.000
2: C1-P2-C4-S5 -50°; C11-C12-C13-C14 -59°; C12-C13-C14-O15 81°; C13-C14-O15-H36 65°; P2 on C4 equatorial; S7 on C6 equatorial; C9 on C10 axial; C13 on C12 equatorial, 0.008
3: C1-P2-C4-S5 -141°; C11-C12-C13-C14 -60°; C12-C13-C14-O15 -171°; C13-C14-O15-H36 62°; P2 on C4 equatorial; S7 on C6 equatorial; C9 on C10 axial; C13 on C12 equatorial, 0.030
4: C1-P2-C4-S5 -159°; C11-C12-C13-C14 -59°; C12-C13-C14-O15 -173°; C13-C14-O15-H36 -177°, 0.062
5: C1-P2-C4-S5 41°; C11-C12-C13-C14 -78°; C12-C13-C14-O15 174°; C13-C14-O15-H36 178°, 0.090

CP(C)[C@@H]1S[C@H]2SCC[C@@H]2C[C@@H]1CCO:

1: C1-P2-C4-S5 -65°; C11-C12-C13-C14 173°; C12-C13-C14-O15 71°; C13-C14-O15-H36 46°; P2 on C4 axial; S7 on C6 equatorial; C9 on C10 equatorial; C13 on C12 equatorial, 0.000
2: C1-P2-C4-S5 -139°; C11-C12-C13-C14 168°; C12-C13-C14-O15 -62°; C13-C14-O15-H36 177°; P2 on C4 axial; S7 on C6 equatorial; C9 on C10 equatorial; C13 on C12 equatorial, 0.036
3: C1-P2-C4-S5 -140°; C11-C12-C13-C14 168°; C12-C13-C14-O15 179°; C13-C14-O15-H36 179°; P2 on C4 axial; S7 on C6 equatorial; C9 on C10 equatorial; C13 on C12 equatorial, 0.041
4: C1-P2-C4-S5 -62°; C11-C12-C13-C14 177°; C12-C13-C14-O15 -169°; C13-C14-O15-H36 -172°; P2 on C4 axial; S7 on C6 equatorial; C9 on C10 equatorial; C13 on C12 equatorial, 0.066
5: C1-P2-C4-S5 37°; C11-C12-C13-C14 69°; C12-C13-C14-O15 57°; C13-C14-O15-H36 65°; P2 on C4 axial; S7 on C6 equatorial; C9 on C10 equatorial; C13 on C12 equatorial, 0.068

CP(C)[C@@H]1SC[C@@H](C(C)(C)C)[C@@H]2CCN[C@@H]21:

1: C1-P2-C4-S5 -83°; C6-C7-C8-C9 -66°, 0.000
2: C1-P2-C4-S5 -162°; C6-C7-C8-C9 -72°, 0.025
3: C1-P2-C4-S5 -170°; C6-C7-C8-C9 -64°, 0.086
4: C1-P2-C4-S5 -60°; C6-C7-C8-C9 59°, 0.098

CP(C)[C@@H]1SC[C@@H](C(C)(C)C)[C@H]2CCN[C@@H]21:

1: C1-P2-C4-S5 -49°; C6-C7-C8-C9 -47°, 0.000
2: C1-P2-C4-S5 -43°; C6-C7-C8-C9 -31°; P2 on C4 axial; C8 on C7 axial; C13 on C12 equatorial; N15 on C16 equatorial, 0.004
3: C1-P2-C4-S5 -61°; C6-C7-C8-C9 -175°, 0.080
4: C1-P2-C4-S5 -163°; C6-C7-C8-C9 59°, 0.092

CP(C)[C@@H]1SC[C@H](C(C)(C)C)[C@@H]2CCN[C@@H]21:

1: C1-P2-C4-S5 -58°; C6-C7-C8-C9 -173°, 0.000
2: C1-P2-C4-S5 177°; C6-C7-C8-C9 68°, 0.006
3: C1-P2-C4-S5 -151°; C6-C7-C8-C9 71°; P2 on C4 axial; C8 on C7 equatorial; C13 on C12 axial; N15 on C16 equatorial, 0.036
4: C1-P2-C4-S5 -154°; C6-C7-C8-C9 -50°; P2 on C4 axial; C8 on C7 equatorial; C13 on C12 axial; N15 on C16 equatorial, 0.080
5: C1-P2-C4-S5 -63°; C6-C7-C8-C9 71°, 0.082